Calculated proton affinities of COC(=O)OCCC(C)=O (gas phase, 298.15 K, machine-learned potential, ±0.5 kcal/mol):

ion formed: atom | proton affinity (kcal/mol)
- COC(=[OH+])OCCC(C)=O: O | 212.5